**Conformers, calculated (gas phase, atoms numbered as in the SMILES, hydrogens last, machine-learned potential, ±0.4 kJ/mol)**

COc1ccc(/C=C\C(=O)CCN)cc1:

{"conformer": "1", "shape": "C1-O2-C3-C4 180°; C5-C6-C7-C8 150°; C7-C8-C9-O10 133°; C8-C9-C11-C12 169°; C9-C11-C12-N13 -60°", "relative_energy_kj_per_mol": 0.0}
{"conformer": "2", "shape": "C1-O2-C3-C4 0°; C5-C6-C7-C8 3°; C7-C8-C9-O10 -5°; C8-C9-C11-C12 177°; C9-C11-C12-N13 -67°", "relative_energy_kj_per_mol": 0.4}
{"conformer": "3", "shape": "C1-O2-C3-C4 -178°; C5-C6-C7-C8 129°; C7-C8-C9-O10 164°; C8-C9-C11-C12 -160°; C9-C11-C12-N13 -72°; hydrogen bond N13-H···O10 2.28 Å", "relative_energy_kj_per_mol": 6.0}
{"conformer": "4", "shape": "C1-O2-C3-C4 -180°; C5-C6-C7-C8 142°; C7-C8-C9-O10 136°; C8-C9-C11-C12 148°; C9-C11-C12-N13 -179°", "relative_energy_kj_per_mol": 7.4}
{"conformer": "5", "shape": "C1-O2-C3-C4 179°; C5-C6-C7-C8 98°; C7-C8-C9-O10 -179°; C8-C9-C11-C12 -177°; C9-C11-C12-N13 -67°", "relative_energy_kj_per_mol": 10.8}

COc1ccc(/C=C\C(=O)CCO)cc1:

{"conformer": "1", "shape": "C1-O2-C3-C4 1°; C5-C6-C7-C8 -2°; C7-C8-C9-O10 4°; C8-C9-C11-C12 -176°; C9-C11-C12-O13 -63°; hydrogen bond O13-H···O10 2.13 Å", "relative_energy_kj_per_mol": 0.0}
{"conformer": "2", "shape": "C1-O2-C3-C4 -179°; C5-C6-C7-C8 4°; C7-C8-C9-O10 -3°; C8-C9-C11-C12 176°; C9-C11-C12-O13 64°; hydrogen bond O13-H···O10 2.13 Å", "relative_energy_kj_per_mol": 0.9}
{"conformer": "3", "shape": "C1-O2-C3-C4 178°; C5-C6-C7-C8 30°; C7-C8-C9-O10 -129°; C8-C9-C11-C12 -173°; C9-C11-C12-O13 59°; hydrogen bond O13-H···O10 2.22 Å", "relative_energy_kj_per_mol": 3.3}
{"conformer": "4", "shape": "C1-O2-C3-C4 -180°; C5-C6-C7-C8 -34°; C7-C8-C9-O10 130°; C8-C9-C11-C12 162°; C9-C11-C12-O13 178°", "relative_energy_kj_per_mol": 13.8}

COc1ccc(/C=C/C(=O)C[Si](C)(C)C)cc1:

{"conformer": "1", "shape": "C1-O2-C3-C4 180°; C5-C6-C7-C8 -1°; C7-C8-C9-O10 0°; C8-C9-C11-Si12 88°; C9-C11-Si12-C13 58°", "relative_energy_kj_per_mol": 0.0}
{"conformer": "2", "shape": "C1-O2-C3-C4 0°; C5-C6-C7-C8 -180°; C7-C8-C9-O10 178°; C8-C9-C11-Si12 95°; C9-C11-Si12-C13 64°", "relative_energy_kj_per_mol": 0.7}
{"conformer": "3", "shape": "C1-O2-C3-C4 180°; C5-C6-C7-C8 -8°; C7-C8-C9-O10 176°; C8-C9-C11-Si12 92°; C9-C11-Si12-C13 -64°", "relative_energy_kj_per_mol": 0.8}
{"conformer": "4", "shape": "C1-O2-C3-C4 0°; C5-C6-C7-C8 -2°; C7-C8-C9-O10 0°; C8-C9-C11-Si12 88°; C9-C11-Si12-C13 -179°", "relative_energy_kj_per_mol": 1.2}
{"conformer": "5", "shape": "C1-O2-C3-C4 -180°; C5-C6-C7-C8 173°; C7-C8-C9-O10 177°; C8-C9-C11-Si12 92°; C9-C11-Si12-C13 173°", "relative_energy_kj_per_mol": 1.3}

COc1ccc(/C=C\C(=O)C[Si](C)(C)C)cc1:

{"conformer": "1", "shape": "C1-O2-C3-C4 -179°; C5-C6-C7-C8 152°; C7-C8-C9-O10 51°; C8-C9-C11-Si12 95°; C9-C11-Si12-C13 61°", "relative_energy_kj_per_mol": 0.0}
{"conformer": "2", "shape": "C1-O2-C3-C4 178°; C5-C6-C7-C8 152°; C7-C8-C9-O10 46°; C8-C9-C11-Si12 98°; C9-C11-Si12-C13 -50°", "relative_energy_kj_per_mol": 0.0}
{"conformer": "3", "shape": "C1-O2-C3-C4 -179°; C5-C6-C7-C8 -42°; C7-C8-C9-O10 147°; C8-C9-C11-Si12 -77°; C9-C11-Si12-C13 -43°", "relative_energy_kj_per_mol": 2.5}
{"conformer": "4", "shape": "C1-O2-C3-C4 -179°; C5-C6-C7-C8 140°; C7-C8-C9-O10 147°; C8-C9-C11-Si12 148°; C9-C11-Si12-C13 -41°", "relative_energy_kj_per_mol": 4.4}

COc1ccc(CC(=O)/C=C/C(F)(F)F)cc1:

{"conformer": "1", "shape": "C1-O2-C3-C4 -1°; C5-C6-C7-C8 112°; C6-C7-C8-O9 118°; C7-C8-C10-C11 -180°; C10-C11-C12-F13 120°", "relative_energy_kj_per_mol": 0.0}
{"conformer": "2", "shape": "C1-O2-C3-C4 -179°; C5-C6-C7-C8 -61°; C6-C7-C8-O9 117°; C7-C8-C10-C11 -177°; C10-C11-C12-F13 -120°", "relative_energy_kj_per_mol": 0.0}
{"conformer": "3", "shape": "C1-O2-C3-C4 180°; C5-C6-C7-C8 114°; C6-C7-C8-O9 114°; C7-C8-C10-C11 -178°; C10-C11-C12-F13 120°", "relative_energy_kj_per_mol": 0.1}
{"conformer": "4", "shape": "C1-O2-C3-C4 180°; C5-C6-C7-C8 132°; C6-C7-C8-O9 103°; C7-C8-C10-C11 4°; C10-C11-C12-F13 0°", "relative_energy_kj_per_mol": 2.3}

COc1ccc(CC(=O)/C=C\C(F)(F)F)cc1:

{"conformer": "1", "shape": "C1-O2-C3-C4 2°; C5-C6-C7-C8 109°; C6-C7-C8-O9 108°; C7-C8-C10-C11 -67°; C10-C11-C12-F13 -25°", "relative_energy_kj_per_mol": 0.0}
{"conformer": "2", "shape": "C1-O2-C3-C4 0°; C5-C6-C7-C8 -71°; C6-C7-C8-O9 112°; C7-C8-C10-C11 -67°; C10-C11-C12-F13 -26°", "relative_energy_kj_per_mol": 0.1}
{"conformer": "3", "shape": "C1-O2-C3-C4 178°; C5-C6-C7-C8 107°; C6-C7-C8-O9 108°; C7-C8-C10-C11 -68°; C10-C11-C12-F13 -24°", "relative_energy_kj_per_mol": 0.2}
{"conformer": "4", "shape": "C1-O2-C3-C4 -178°; C5-C6-C7-C8 122°; C6-C7-C8-O9 124°; C7-C8-C10-C11 148°; C10-C11-C12-F13 -161°", "relative_energy_kj_per_mol": 2.4}
{"conformer": "5", "shape": "C1-O2-C3-C4 -1°; C5-C6-C7-C8 116°; C6-C7-C8-O9 127°; C7-C8-C10-C11 151°; C10-C11-C12-F13 -43°", "relative_energy_kj_per_mol": 3.0}